**Acidities of N#CCS(=O)(=O)NCS (computed, isolated molecules, 298.15 K, machine-learned potential, ±0.5 kcal/mol)**

ion formed,atom,deprotonation enthalpy (kcal/mol)
N#CCS(=O)(=O)[N-]CS,N,327.6
N#CCS(=O)(=O)NC[S-],S,328.1
N#C[CH-]S(=O)(=O)NCS,C,333.5